Calculated conformers (isolated molecules, atoms numbered as in the SMILES, hydrogens last, ±0.4 kJ/mol)

COc1ccc([C@H]2CCC=C2CF)cc1

| conformer | shape | energy above the lowest (kJ/mol) |
| --- | --- | --- |
| 1 | C1-O2-C3-C4 180°; C5-C6-C7-C8 -61°; C10-C11-C12-F13 -116° | 0.0 |
| 2 | C1-O2-C3-C4 -180°; C5-C6-C7-C8 -50°; C10-C11-C12-F13 -126° | 0.1 |
| 3 | C1-O2-C3-C4 -180°; C5-C6-C7-C8 -64°; C10-C11-C12-F13 0° | 0.7 |
| 4 | C1-O2-C3-C4 -179°; C5-C6-C7-C8 132°; C10-C11-C12-F13 -126° | 1.1 |
| 5 | C1-O2-C3-C4 -1°; C5-C6-C7-C8 111°; C10-C11-C12-F13 108° | 6.9 |

COc1ccc([C@H]2CCC=C2N)cc1

| conformer | shape | energy above the lowest (kJ/mol) |
| --- | --- | --- |
| 1 | C1-O2-C3-C4 0°; C5-C6-C7-C8 115°; C10-C11-N12-H26 18° | 0.0 |
| 2 | C1-O2-C3-C4 2°; C5-C6-C7-C8 -66°; C10-C11-N12-H26 19° | 0.7 |
| 3 | C1-O2-C3-C4 180°; C5-C6-C7-C8 -59°; C10-C11-N12-H26 146° | 3.7 |
| 4 | C1-O2-C3-C4 1°; C5-C6-C7-C8 -58°; C10-C11-N12-H26 18° | 4.5 |
| 5 | C1-O2-C3-C4 -1°; C5-C6-C7-C8 108°; C10-C11-N12-H26 -26° | 5.2 |

COc1ccc([C@H]2CCC=C2OC(C)=O)cc1

| conformer | shape | energy above the lowest (kJ/mol) |
| --- | --- | --- |
| 1 | C1-O2-C3-C4 -180°; C5-C6-C7-C8 -62°; C10-C11-O12-C13 -133°; C11-O12-C13-C14 -170° | 0.0 |
| 2 | C1-O2-C3-C4 1°; C5-C6-C7-C8 -62°; C10-C11-O12-C13 -133°; C11-O12-C13-C14 -168° | 0.6 |
| 3 | C1-O2-C3-C4 -2°; C5-C6-C7-C8 128°; C10-C11-O12-C13 -140°; C11-O12-C13-C14 -171° | 3.9 |
| 4 | C1-O2-C3-C4 2°; C5-C6-C7-C8 -51°; C10-C11-O12-C13 -137°; C11-O12-C13-C14 -172° | 4.6 |
| 5 | C1-O2-C3-C4 -179°; C5-C6-C7-C8 110°; C10-C11-O12-C13 65°; C11-O12-C13-C14 175° | 5.5 |

COc1ccc([C@H]2CCC=C2P(C)C)cc1

| conformer | shape | energy above the lowest (kJ/mol) |
| --- | --- | --- |
| 1 | C1-O2-C3-C4 0°; C5-C6-C7-C8 115°; C10-C11-P12-C13 13° | 0.0 |
| 2 | C1-O2-C3-C4 -1°; C5-C6-C7-C8 110°; C10-C11-P12-C13 -125° | 0.0 |
| 3 | C1-O2-C3-C4 0°; C5-C6-C7-C8 -80°; C10-C11-P12-C13 -116° | 1.0 |
| 4 | C1-O2-C3-C4 -1°; C5-C6-C7-C8 -72°; C10-C11-P12-C13 -140° | 1.4 |
| 5 | C1-O2-C3-C4 -179°; C5-C6-C7-C8 -70°; C10-C11-P12-C13 -21° | 2.3 |

CP(C)C1=CCC[C@H]1C(C)(C)C

| conformer | shape | energy above the lowest (kJ/mol) |
| --- | --- | --- |
| 1 | C1-P2-C4-C5 126°; C7-C8-C9-C10 56° | 0.0 |
| 2 | C1-P2-C4-C5 7°; C7-C8-C9-C10 -49° | 1.1 |
| 3 | C1-P2-C4-C5 -55°; C7-C8-C9-C10 -69° | 8.1 |
| 4 | C1-P2-C4-C5 -103°; C7-C8-C9-C10 -169° | 8.8 |
| 5 | C1-P2-C4-C5 155°; C7-C8-C9-C10 -179° | 21.7 |

CP(C)[C@H]1CCC=C1Br

| conformer | shape | energy above the lowest (kJ/mol) |
| --- | --- | --- |
| 1 | C1-P2-C4-C5 76° | 0.0 |
| 2 | C1-P2-C4-C5 61° | 0.6 |